A distorted molecule: computed positions (Å) and forces (eV/Å, ±0.009); atoms in the order of the SMILES, hydrogens last

C=C[C@@H](OC(=O)CBr)c1ccc(C(F)(F)F)cc1:

Energy above the relaxed shape: 10.58 eV

atom x y z Fx Fy Fz
C1 1.05 2.02 2.62 6.31 9.35 2.25
C2 0.36 0.97 2.58 -1.94 15.97 -10.22
C3 -0.44 0.83 1.53 -12.38 -3.45 -5.94
O4 -0.85 1.98 0.61 6.81 1.01 4.01
C5 -1.68 2.06 -0.29 -10.84 -5.56 1.52
O6 -2.81 1.21 -0.17 5.57 3.83 -1.68
C7 -1.78 3.28 -1.08 1.09 -2.59 -0.75
Br8 -0.76 2.79 -2.58 1.99 0.07 -1.73
C9 -0.17 -0.33 0.61 5.32 4.71 0.21
C10 1.09 -0.17 -0.02 -0.90 -6.65 -3.98
C11 1.52 -1.29 -1.03 -1.51 5.11 4.60
C12 0.66 -2.28 -0.95 3.48 -6.54 -4.69
C13 1.27 -3.54 -1.92 -3.87 -2.04 3.77
F14 0.13 -4.40 -2.28 2.28 1.59 0.54
F15 1.88 -3.26 -2.99 0.78 0.96 -1.67
F16 2.10 -4.36 -1.18 -0.99 0.98 -0.73
C17 -0.38 -2.61 -0.17 -0.74 4.86 0.96
C18 -0.85 -1.43 0.52 -2.01 -5.55 -0.36
H19 1.89 2.34 3.49 -2.45 -1.60 -2.15
H20 1.02 3.04 1.95 -0.55 -3.22 1.28
H21 0.53 0.34 3.06 3.92 -17.36 13.43
H22 -1.66 0.54 1.91 3.18 0.71 -0.66
H23 -1.48 4.11 -0.58 1.00 2.49 1.11
H24 -2.65 3.30 -1.60 -3.13 0.51 -0.22
H25 1.72 0.53 -0.32 2.03 4.31 0.56
H26 2.44 -1.24 -1.59 -0.19 0.03 -0.14
H27 -0.95 -3.44 -0.34 -1.21 -1.94 -0.01
H28 -1.78 -1.50 1.00 -1.06 0.01 0.70

Bond to hydrogen, length, relaxed length, force on H away from its neighbour:
C1–H19 1.25 1.08 -3.55
C1–H20 1.22 1.07 -3.38
C2–H21 0.81 1.08 22.28
C3–H22 1.31 1.09 -3.31
C7–H23 1.01 1.08 2.88
C7–H24 1.01 1.08 2.81
C10–H25 0.99 1.09 4.18
C11–H26 1.08 1.08 -0.09
C17–H27 1.02 1.08 2.25
C18–H28 1.05 1.08 1.26